**Calculated geometry and vibrations of C[Si](C)(C)c1ccc(NO)cc1, C9H15NOSi (isolated molecules, Å, at the energy minimum)**

27
C[Si](C)(C)c1ccc(NO)cc1 C9H15NOSi
H -2.54 -0.58 1.89
H 1.08 -1.40 -1.38
H 1.59 -2.87 0.68
H -0.63 3.20 -0.80
C 0.88 0.53 -2.25
H 0.39 -1.37 3.73
Si -0.24 -1.31 1.33
C -2.07 -1.52 1.63
H -2.57 -1.90 0.73
C 0.57 -0.69 2.90
C 0.51 -2.95 0.84
H 1.39 0.25 -3.16
H 0.06 -3.34 -0.07
N 0.53 2.72 -3.18
H 1.42 2.59 -3.63
H 0.17 0.29 3.18
C 0.39 1.83 -2.10
H 1.65 -0.58 2.77
H -2.25 -2.23 2.44
H 0.35 -3.69 1.63
C 0.69 -0.40 -1.23
C -0.27 2.19 -0.93
C 0.03 -0.07 -0.04
H -0.96 1.55 0.98
O 0.51 4.08 -2.77
C -0.44 1.24 0.08
H -0.23 4.44 -3.27

Harmonic vibrations (cm^-1): 19, 55, 90, 101, 155, 160, 173, 183, 186, 190, 206, 236, 299, 322, 342, 368, 403, 483, 526, 617, 642, 663, 675, 700, 701, 725, 762, 768, 778, 832, 846, 862, 864, 869, 906, 964, 984, 1031, 1048, 1131, 1139, 1203, 1268, 1286, 1287, 1294, 1303, 1343, 1390, 1421, 1458, 1459, 1461, 1470, 1471, 1478, 1491, 1540, 1620, 1650, 3026, 3026, 3027, 3107, 3108, 3110, 3111, 3113, 3113, 3152, 3162, 3179, 3220, 3524, 3825
Zero-point energy: 139.7 kcal/mol
Entropy at 298.15 K (vibrations below 60 cm^-1 counted as 60): 499.8 J/(mol K)
Rotational constants (GHz): 1.914, 0.378, 0.351